# Calculated effects of one substituent (gas phase, 298.15 K, from a machine-learned potential, ±2 kJ/mol)

## Deprotonation enthalpy

| substituent | molecule | product | deprotonation enthalpy (kJ/mol) |
| --- | --- | --- | --- |
| formyl | O=CCSCC1CC1 | O=C[CH-]SCC1CC1 | 1479 |
| methylsulfonyl | CS(=O)(=O)CSCC1CC1 | CS(=O)(=O)[CH-]SCC1CC1 | 1487 |
| acetyl | CC(=O)CSCC1CC1 | CC(=O)[CH-]SCC1CC1 | 1489 |
| cyano | N#CCSCC1CC1 | N#C[CH-]SCC1CC1 | 1496 |
| carbamoyl | NC(=O)CSCC1CC1 | NC(=O)[CH-]SCC1CC1 | 1514 |

| substituent | molecule | product | deprotonation enthalpy (kJ/mol) |
| --- | --- | --- | --- |
| nitro | C#CCCCCC[N+](=O)[O-] | C#CCCCC[CH-][N+](=O)[O-] | 1479 |
| methylsulfonyl | C#CCCCCCS(C)(=O)=O | C#CCCCC[CH-]S(C)(=O)=O | 1531 |
| carboxy | C#CCCCCCC(=O)O | C#CCCCC[CH-]C(=O)O | 1532 |
| methoxycarbonyl | C#CCCCCCC(=O)OC | C#CCCCC[CH-]C(=O)OC | 1542 |
| carbamoyl | C#CCCCCCC(N)=O | C#CCCCC[CH-]C(N)=O | 1557 |

## Hydrolysis of the C(=O)-N bond with O

| substituent | molecule | product | reaction enthalpy (kJ/mol) |
| --- | --- | --- | --- |
| isopropyl | CC(C)COC(=O)NCS | CC(C)COC(=O)O + NCS | 33 |
| methylthio | CSCOC(=O)NCS | CSCOC(=O)O + NCS | 34 |
| methoxycarbonyl | COC(=O)COC(=O)NCS | COC(=O)COC(=O)O + NCS | 36 |
| methylsulfonyl | CS(=O)(=O)COC(=O)NCS | CS(=O)(=O)COC(=O)O + NCS | 38 |
| nitro | O=C(NCS)OC[N+](=O)[O-] | NCS + O=C(O)OC[N+](=O)[O-] | 39 |